Calculated heats of reaction (isolated molecules, 298.15 K, ±0.4 to 1 kcal/mol):

| reaction | ΔH (kcal/mol) | Gibbs energy of reaction (kcal/mol) | log10 K |
| --- | --- | --- | --- |
| CC(=O)NN1CCN=N1 + O -> CC(=O)O + NN1CCN=N1 | 1.4 | 0.1 | -0.1 |
| CC(=O)NN1CCN=N1 + ClCl -> CC(=O)NN1N=NCC1Cl + Cl | -31.2 | -30.5 | 22.3 |
| N=CCC(N)=O + [H][H] -> NCCC(N)=O | -23.5 | -14.6 | 10.7 |
| N=CCC(N)=O + O -> N + N=CCC(=O)O | 2.2 | 2.5 | -1.8 |
| N#CCc1ncccc1C1CC1 + ClCl -> N#CCc1ncc(Cl)cc1C1CC1 + Cl | -28.3 | -27.8 | 20.4 |
| N#CCc1ncccc1C1CC1 + C -> C#N + CCc1ncccc1C1CC1 | 9.5 | 8.8 | -6.4 |
| C1COSC2CCCC2C1 + ClCl -> ClC1CCC2SOCCCC12 + Cl | -31.6 | -30.9 | 22.7 |
| C1COSC2CCCC2C1 + ClCl -> ClC1CCC2CCCC2SO1 + Cl | -31.8 | -31.2 | 22.8 |
| OB(O)C1OC1c1ccc(F)cc1 + O[N+](=O)[O-] -> O=[N+]([O-])c1cc(F)ccc1C1OC1B(O)O + O | -26.5 | -24.7 | 18.1 |
| OB(O)C1OC1c1ccc(F)cc1 + O[N+](=O)[O-] -> O=[N+]([O-])c1cc(C2OC2B(O)O)ccc1F + O | -22.9 | -21.4 | 15.7 |
| COC1CCC(C)CC1 + ClCl -> COC1(Cl)CCC(C)CC1 + Cl | -36.1 | -34.7 | 25.4 |
| COC1CCC(C)CC1 + ClCl -> COC1CCC(CCl)CC1 + Cl | -28.9 | -28.2 | 20.7 |
| COC(=O)c1cscc1-c1ccccc1 + O[N+](=O)[O-] -> COC(=O)c1c(-c2ccccc2)csc1[N+](=O)[O-] + O | -22.8 | -21.2 | 15.6 |
| COC(=O)c1cscc1-c1ccccc1 + ClCl -> O=C(OCCl)c1cscc1-c1ccccc1 + Cl | -28.8 | -27.7 | 20.3 |
| CC(=O)OCC(=O)OCC#N + ClCl -> N#CCOC(=O)COC(=O)CCl + Cl | -21.6 | -20.8 | 15.2 |
| CC(=O)OCC(=O)OCC#N + O -> CC(=O)OCC(=O)O + N#CCO | 2.3 | 0.5 | -0.3 |